Reaction enthalpies from bond strengths (computed, isolated molecules, 298.15 K, bond dissociation enthalpies in kcal/mol, ±0.5 kcal/mol)

O=C(O)C1CCCS1 + chlorine, ClCl -> hydrogen chloride, Cl + O=C(O)C1SCCC1Cl
Broken: H-C in O=C(O)C1CCCS1 99.4, Cl-Cl in chlorine, ClCl 57.8
Formed: H-Cl in hydrogen chloride, Cl 103.0, C-Cl in O=C(O)C1SCCC1Cl 84.0
ΔH = 157.2 - 187.0 = -29.8 kcal/mol